## Bonds broken and formed (calculated, gas phase, 298.15 K, bond dissociation enthalpies in kJ/mol, machine-learned potential, ±2 kJ/mol)

CCCCc1cccc(C(C)(C)C)c1 + CCl → CCCc1cccc(C(C)(C)C)c1 + CCCl; broken C-C in CCCCc1cccc(C(C)(C)C)c1 372.5, C-Cl in CCl 349.7; formed C-C in CCCc1cccc(C(C)(C)C)c1 376.6, C-Cl in CCCl 354.2; ΔH 722.2 - 730.8 = -8.6 kJ/mol

[N-]=[N+]=CC(=O)CCN + C → CCCN + [N-]=[N+]=CC=O; broken C-C in [N-]=[N+]=CC(=O)CCN 353.6, C-H in C 438.0; formed C-C in CCCN 375.2, C-H in [N-]=[N+]=CC=O 370.7; ΔH 791.6 - 745.9 = 45.7 kJ/mol